# Bond lengths and angles of O=CN(O)c1cnon1 (calculated, gas phase, atoms numbered as in the SMILES, hydrogens last)

| bond | length (Å) |
| --- | --- |
| O1=C2 | 1.216 |
| C2-N3 | 1.358 |
| N3-O4 | 1.387 |
| N3-C5 | 1.376 |
| C5:C6 | 1.419 |
| C6:N7 | 1.301 |
| N7:O8 | 1.360 |
| O8:N9 | 1.375 |
| N9:C5 | 1.303 |

| angle | value (degrees) |
| --- | --- |
| O1-C2-N3 | 120.1 |
| C2-N3-O4 | 116.5 |
| C2-N3-C5 | 128.8 |
| O4-N3-C5 | 114.6 |
| N3-C5-C6 | 127.0 |
| N3-C5-N9 | 123.1 |
| C6-C5-N9 | 109.9 |
| C5-C6-N7 | 107.8 |
| C6-N7-O8 | 106.4 |
| N7-O8-N9 | 111.4 |
| O8-N9-C5 | 104.5 |